## Bond dissociation enthalpies, computed (isolated molecules, 298.15 K, machine-learned potential, ±0.5 kcal/mol)

### O=C(CCF)NCBr

{"bond": "C-C", "radicals_formed": "O=[C]NCBr + [CH2]CF", "bond_dissociation_enthalpy_kcal_per_mol": 90.4}
{"bond": "C-C", "radicals_formed": "[CH2]C(=O)NCBr + [CH2]F", "bond_dissociation_enthalpy_kcal_per_mol": 88.6}
{"bond": "C-F", "radicals_formed": "[CH2]CC(=O)NCBr + fluorine atom ([F])", "bond_dissociation_enthalpy_kcal_per_mol": 113.2}
{"bond": "C-N", "radicals_formed": "O=[C]CCF + [NH]CBr", "bond_dissociation_enthalpy_kcal_per_mol": 98.0}
{"bond": "C-N", "radicals_formed": "[NH]C(=O)CCF + [CH2]Br", "bond_dissociation_enthalpy_kcal_per_mol": 96.9}
{"bond": "C-Br", "radicals_formed": "[CH2]NC(=O)CCF + bromine atom ([Br])", "bond_dissociation_enthalpy_kcal_per_mol": 64.5}
{"bond": "C-H", "radicals_formed": "O=C([CH]CF)NCBr + hydrogen atom ([H])", "bond_dissociation_enthalpy_kcal_per_mol": 96.4}
{"bond": "C-H", "radicals_formed": "O=C(C[CH]F)NCBr + hydrogen atom ([H])", "bond_dissociation_enthalpy_kcal_per_mol": 100.0}
{"bond": "N-H", "radicals_formed": "O=C(CCF)[N]CBr + hydrogen atom ([H])", "bond_dissociation_enthalpy_kcal_per_mol": 109.9}
{"bond": "C-H", "radicals_formed": "O=C(CCF)N[CH]Br + hydrogen atom ([H])", "bond_dissociation_enthalpy_kcal_per_mol": 96.2}

### O=C(NC[N+](=O)[O-])C(CCl)C1CC1

{"bond": "C-N", "radicals_formed": "O=[C]C(CCl)C1CC1 + [NH]C[N+](=O)[O-]", "bond_dissociation_enthalpy_kcal_per_mol": 98.5}
{"bond": "C-N", "radicals_formed": "[NH]C(=O)C(CCl)C1CC1 + [CH2][N+](=O)[O-]", "bond_dissociation_enthalpy_kcal_per_mol": 98.3}
{"bond": "C-C", "radicals_formed": "O=[C]NC[N+](=O)[O-] + ClC[CH]C1CC1", "bond_dissociation_enthalpy_kcal_per_mol": 86.7}
{"bond": "C-C", "radicals_formed": "O=C([CH]C1CC1)NC[N+](=O)[O-] + [CH2]Cl", "bond_dissociation_enthalpy_kcal_per_mol": 79.5}
{"bond": "C-Cl", "radicals_formed": "[CH2]C(C(=O)NC[N+](=O)[O-])C1CC1 + chlorine atom ([Cl])", "bond_dissociation_enthalpy_kcal_per_mol": 85.2}
{"bond": "C-C", "radicals_formed": "O=C([CH]CCl)NC[N+](=O)[O-] + [CH]1CC1", "bond_dissociation_enthalpy_kcal_per_mol": 95.2}
{"bond": "N-H", "radicals_formed": "O=C([N]C[N+](=O)[O-])C(CCl)C1CC1 + hydrogen atom ([H])", "bond_dissociation_enthalpy_kcal_per_mol": 112.0}
{"bond": "C-H", "radicals_formed": "O=C(N[CH][N+](=O)[O-])C(CCl)C1CC1 + hydrogen atom ([H])", "bond_dissociation_enthalpy_kcal_per_mol": 89.4}
{"bond": "C-H", "radicals_formed": "O=C(NC[N+](=O)[O-])[C](CCl)C1CC1 + hydrogen atom ([H])", "bond_dissociation_enthalpy_kcal_per_mol": 90.8}
{"bond": "C-H", "radicals_formed": "O=C(NC[N+](=O)[O-])C([CH]Cl)C1CC1 + hydrogen atom ([H])", "bond_dissociation_enthalpy_kcal_per_mol": 99.2}
{"bond": "C-H", "radicals_formed": "O=C(NC[N+](=O)[O-])C(CCl)[C]1CC1 + hydrogen atom ([H])", "bond_dissociation_enthalpy_kcal_per_mol": 106.7}
{"bond": "C-H", "radicals_formed": "O=C(NC[N+](=O)[O-])C(CCl)C1[CH]C1 + hydrogen atom ([H])", "bond_dissociation_enthalpy_kcal_per_mol": 109.0}
{"bond": "C-N", "radicals_formed": "[CH2]NC(=O)C(CCl)C1CC1 + O=[N+][O-]", "bond_dissociation_enthalpy_kcal_per_mol": 55.8}